Computed effects of one substituent (gas phase, 298.15 K, machine-learned potential, ±0.5 kcal/mol):

Bond dissociation enthalpy

substituent: molecule, product, bond dissociation enthalpy (kcal/mol)
- acetoxy: CC(=O)OCC(O)CF, CC(=O)OC[C](O)CF + [H], 91.2
- methylsulfonyl: CS(=O)(=O)CC(O)CF, CS(=O)(=O)C[C](O)CF + [H], 92.5
- chloro: OC(CF)CCl, O[C](CF)CCl + [H], 92.8
- dimethylamino: CN(C)CC(O)CF, CN(C)C[C](O)CF + [H], 93.4
- fluoro: OC(CF)CF, O[C](CF)CF + [H], 93.9
- trifluoromethyl: OC(CF)CC(F)(F)F, O[C](CF)CC(F)(F)F + [H], 93.9
- benzyl: OC(CF)CCc1ccccc1, O[C](CF)CCc1ccccc1 + [H], 94.0
- hydroxy: OCC(O)CF, OC[C](O)CF + [H], 95.5

- isopropyl: COC(=O)CCCCC(C)C, [CH2]CC(=O)OC + [CH2]CC(C)C, 89.2
- amino: COC(=O)CCCCN, [CH2]CC(=O)OC + [CH2]CN, 89.5
- carboxy: COC(=O)CCCCC(=O)O, [CH2]CC(=O)OC + [CH2]CC(=O)O, 89.6
- formyl: COC(=O)CCCCC=O, [CH2]CC(=O)OC + [CH2]CC=O, 89.7
- dimethylamino: COC(=O)CCCCN(C)C, [CH2]CC(=O)OC + [CH2]CN(C)C, 89.8
- benzyl: COC(=O)CCCCCc1ccccc1, [CH2]CC(=O)OC + [CH2]CCc1ccccc1, 90.1
- cyano: COC(=O)CCCCC#N, [CH2]CC(=O)OC + [CH2]CC#N, 91.5
- nitro: COC(=O)CCCC[N+](=O)[O-], [CH2]CC(=O)OC + [CH2]C[N+](=O)[O-], 91.7

Deprotonation enthalpy

substituent: molecule, product, deprotonation enthalpy (kcal/mol)
- nitro: Cc1cccc(OC[N+](=O)[O-])c1, Cc1cccc(O[CH-][N+](=O)[O-])c1, 350.2
- formyl: Cc1cccc(OCC=O)c1, Cc1cccc(O[CH-]C=O)c1, 354.7
- acetyl: CC(=O)COc1cccc(C)c1, CC(=O)[CH-]Oc1cccc(C)c1, 359.1
- methylsulfonyl: Cc1cccc(OCS(C)(=O)=O)c1, Cc1cccc(O[CH-]S(C)(=O)=O)c1, 360.2
- carboxy: Cc1cccc(OCC(=O)O)c1, Cc1cccc(O[CH-]C(=O)O)c1, 360.2
- methoxycarbonyl: COC(=O)COc1cccc(C)c1, COC(=O)[CH-]Oc1cccc(C)c1, 364.1
- cyano: Cc1cccc(OCC#N)c1, Cc1cccc(O[CH-]C#N)c1, 364.2
- carbamoyl: Cc1cccc(OCC(N)=O)c1, Cc1cccc(O[CH-]C(N)=O)c1, 369.6